Computed bond lengths and angles (isolated molecules, atoms numbered as in the SMILES, hydrogens last):

C=CC[C@H](N)[C@]1(Cl)C[C@H](B(O)O)C[C@]1(NC(F)(F)F)OCC

bond: length (Å)
- C1=C2: 1.334
- C2-C3: 1.499
- C3-C4: 1.540
- C4-N5: 1.471
- C4-C6: 1.551
- C6-Cl7: 1.808
- C6-C8: 1.548
- C8-C9: 1.536
- C9-B10: 1.586
- B10-O11: 1.370
- B10-O12: 1.359
- C9-C13: 1.535
- C13-C14: 1.531
- C14-N15: 1.445
- N15-C16: 1.391
- C16-F17: 1.349
- C16-F18: 1.336
- C16-F19: 1.337
- C14-O20: 1.425
- O20-C21: 1.428
- C21-C22: 1.510
- C14-C6: 1.575

angle: value (degrees)
- C1-C2-C3: 123.8
- C2-C3-C4: 118.2
- C3-C4-N5: 110.2
- C3-C4-C6: 116.4
- N5-C4-C6: 110.5
- C4-C6-Cl7: 106.7
- C4-C6-C8: 113.0
- C4-C6-C14: 116.3
- Cl7-C6-C8: 107.2
- Cl7-C6-C14: 108.5
- C8-C6-C14: 104.7
- C6-C8-C9: 106.3
- C8-C9-B10: 115.7
- C8-C9-C13: 102.4

C=CC[C@H](N)[C@]1(Cl)C[C@H](B(O)O)C[C@@]1(NC(F)(F)F)OCC

bond: length (Å)
- C1=C2: 1.332
- C2-C3: 1.500
- C3-C4: 1.532
- C4-N5: 1.472
- C4-C6: 1.544
- C6-Cl7: 1.805
- C6-C8: 1.525
- C8-C9: 1.555
- C9-B10: 1.589
- B10-O11: 1.356
- B10-O12: 1.365
- C9-C13: 1.555
- C13-C14: 1.535
- C14-N15: 1.479
- N15-C16: 1.402
- C16-F17: 1.335
- C16-F18: 1.344
- C16-F19: 1.338
- C14-O20: 1.400
- O20-C21: 1.425
- C21-C22: 1.509
- C14-C6: 1.559

angle: value (degrees)
- C1-C2-C3: 123.9
- C2-C3-C4: 111.9
- C3-C4-N5: 108.7
- C3-C4-C6: 113.9
- N5-C4-C6: 109.9
- C4-C6-Cl7: 106.1
- C4-C6-C8: 114.7
- C4-C6-C14: 119.1
- Cl7-C6-C8: 107.5
- Cl7-C6-C14: 106.2
- C8-C6-C14: 102.6
- C6-C8-C9: 106.1
- C8-C9-B10: 110.7
- C8-C9-C13: 105.5